Weakest bonds, computed (isolated molecules, 298.15 K, ±0.5 kcal/mol)

| molecule | weakest bond | bond dissociation enthalpy (kcal/mol) |
| --- | --- | --- |
| CCC(C)N[N+](=O)[O-] | N-N | 51.3 |